Calculated heats of reaction (isolated molecules, 298.15 K, ±3 kJ/mol):

reaction                                                              type                                                heat of reaction (kJ/mol)  ΔG (kJ/mol)
NC1CCN(O)C1 + ClCl -> NC1CCN(O)C1Cl + Cl                              chlorination of a saturated carbon                  -145                       -142
NC1CCN(O)C1 + ClCl -> NC1CC(Cl)N(O)C1 + Cl                            chlorination of a saturated carbon                  -142                       -139
C#CCC(=O)CN(C)C + ClCl -> C#CC(Cl)C(=O)CN(C)C + Cl                    chlorination of a saturated carbon                  -98                        -95
C#CCC(=O)CN(C)C + NO -> C#CCC(CN(C)C)=NO + O                          oxime formation                                     -48                        -41
C#CCC(=O)CN(C)C + C#N -> C#CCC(O)(C#N)CN(C)C                          addition of hydrogen cyanide to the carbonyl group  -59                        -9
C#CCC(=O)CN(C)C + O -> C#CCC(O)(O)CN(C)C                              hydration of the carbonyl group                     -40                        11
CCCN=CCO + [H][H] -> CCCNCCO                                          hydrogenation of the C=N bond                       -81                        -45
CCCN=CCO + ClCl -> CCCN=CC(O)Cl + Cl                                  chlorination of a saturated carbon                  -136                       -134
CCCN=CCO + ClCl -> CCC(Cl)N=CCO + Cl                                  chlorination of a saturated carbon                  -137                       -134
CCCN=CCO + C -> CC=NCCC + CO                                          exchange of groups with methane                     29                         20
NCc1cc(N)n[nH]1 + ClCl -> Nc1cc(C(N)Cl)[nH]n1 + Cl                    chlorination of a saturated carbon                  -140                       -137
NCc1cc(N)n[nH]1 + C -> CN + Cc1cc(N)n[nH]1                            exchange of groups with methane                     21                         10
NCc1cc(N)n[nH]1 + O[N+](=O)[O-] -> NCc1[nH]nc(N)c1[N+](=O)[O-] + O    nitration of the aromatic ring with nitric acid     -144                       -136
NCc1cc(N)n[nH]1 + ClCl -> NCc1[nH]nc(N)c1Cl + Cl                      chlorination of the aromatic ring                   -116                       -115
Cc1nc(C2CC2)co1 + O[N+](=O)[O-] -> Cc1nc(C2CC2)c([N+](=O)[O-])o1 + O  nitration of the aromatic ring with nitric acid     -117                       -111
Cc1nc(C2CC2)co1 + [H][H] -> Cc1nc(C(C)C)co1                           opening of the three-membered ring with hydrogen    -163                       -130
Cc1nc(C2CC2)co1 + ClCl -> Cc1nc(C2(Cl)CC2)co1 + Cl                    chlorination of a saturated carbon                  -131                       -127
Cc1nc(C2CC2)co1 + ClCl -> Cc1nc(C2CC2Cl)co1 + Cl                      chlorination of a saturated carbon                  -128                       -126
O=CCCCCCF + C#N -> N#CC(O)CCCCCF                                      addition of hydrogen cyanide to the carbonyl group  -55                        -8
O=CCCCCCF + ClCl -> O=CC(Cl)CCCCF + Cl                                chlorination of a saturated carbon                  -117                       -112
O=CCCCCCF + ClCl -> O=CCCC(Cl)CCF + Cl                                chlorination of a saturated carbon                  -129                       -122
O=CCCCCCF + CN -> CN=CCCCCCF + O                                      imine formation with methylamine                    -16                        -10
C#CCOC(=O)C(O)F + ClCl -> C#CCOC(=O)C(O)(F)Cl + Cl                    chlorination of a saturated carbon                  -117                       -113
C#CCOC(=O)C(O)F + [H][H] -> C=CCOC(=O)C(O)F                           hydrogenation of the C#C bond to C=C                -183                       -146
C#CCOC(=O)C(O)F + ClCl -> C#CC(Cl)OC(=O)C(O)F + Cl                    chlorination of a saturated carbon                  -106                       -103
C#CCOC(=O)C(O)F + C -> C#CCOC(C)=O + OCF                              exchange of groups with methane                     7                          -6
CN(C)C1(CN)CCC1 + [H][H] -> CCC(C)(CN)N(C)C                           opening of the four-membered ring with hydrogen     -134                       -101
CN(C)C1(CN)CCC1 + [H][H] -> CCCC(CN)N(C)C                             opening of the four-membered ring with hydrogen     -133                       -106
CN(C)C1(CN)CCC1 + ClCl -> CN(C)C1(CN)CC(Cl)C1 + Cl                    chlorination of a saturated carbon                  -134                       -133
CN(C)C1(CN)CCC1 + ClCl -> CN(C)C1(CN)CCC1Cl + Cl                      chlorination of a saturated carbon                  -136                       -133
CPc1ccc(F)cc1 + ClCl -> CPc1ccc(F)cc1Cl + Cl                          chlorination of the aromatic ring                   -121                       -118
CPc1ccc(F)cc1 + O[N+](=O)[O-] -> CPc1ccc(F)c([N+](=O)[O-])c1 + O      nitration of the aromatic ring with nitric acid     -96                        -91
CPc1ccc(F)cc1 + ClCl -> CPc1ccc(F)c(Cl)c1 + Cl                        chlorination of the aromatic ring                   -111                       -109
CPc1ccc(F)cc1 + O[N+](=O)[O-] -> CPc1ccc(F)cc1[N+](=O)[O-] + O        nitration of the aromatic ring with nitric acid     -107                       -100
NC1CCC(Br)C1 + N -> NC1CCC(N)C1 + Br                                  exchange of bromine for amino                       23                         26
NC1CCC(Br)C1 + ClCl -> NC1CC(Cl)C(Br)C1 + Cl                          chlorination of a saturated carbon                  -128                       -125
NC1CCC(Br)C1 + Cl -> NC1CCC(Cl)C1 + Br                                exchange of bromine for chlorine                    6                          7
NC1CCC(Br)C1 + ClCl -> NC1CC(Br)CC1Cl + Cl                            chlorination of a saturated carbon                  -130                       -126
CSC1C=CC=C1 + ClCl -> CSC1(Cl)C=CC=C1 + Cl                            chlorination of a saturated carbon                  -111                       -107
CSC1C=CC=C1 + C=C -> CSC1C2C=CC1CC2                                   Diels-Alder reaction with ethylene                  -109                       -51
CSC1C=CC=C1 + Cl -> CSC1C=CCC1Cl                                      addition of hydrogen chloride to the C=C bond       -50                        -4
CSC1C=CC=C1 + BrBr -> CSC1C=CC(Br)C1Br                                addition of bromine to the C=C bond                 -104                       -56
CCCC(=O)CC(C)=O + [H][H] -> CCCC(=O)CC(C)O                            hydrogenation of the C=O bond                       -70                        -30
CCCC(=O)CC(C)=O + NO -> CCCC(=O)CC(C)=NO + O                          oxime formation                                     -47                        -38
CCCC(=O)CC(C)=O + C#N -> CCCC(O)(C#N)CC(C)=O                          addition of hydrogen cyanide to the carbonyl group  -55                        -6
CCCC(=O)CC(C)=O + ClCl -> CCCC(=O)CC(=O)CCl + Cl                      chlorination of a saturated carbon                  -106                       -104